A relaxed molecule: computed positions (Å); atoms in the order of the SMILES, hydrogens last

OC/C=C(\O)C[SiH3]:

atom  x (Å)   y (Å)   z (Å)
O1    1.020   2.442   1.253
C2    -0.205  2.332   0.508
C3    -0.203  1.171   -0.441
C4    0.290   -0.032  -0.109
O5    0.871   -0.284  1.094
C6    0.245   -1.246  -0.969
Si7   -0.754  -2.644  -0.199
H8    1.728   2.576   0.617
H9    -0.404  3.262   -0.024
H10   -0.973  2.222   1.275
H11   -0.638  1.299   -1.421
H12   1.031   0.570   1.527
H13   1.261   -1.611  -1.138
H14   -0.189  -0.996  -1.937
H15   -0.096  -3.179  1.005
H16   -0.883  -3.729  -1.194
H17   -2.101  -2.153  0.152

Angles: O1–C2–C3 113°, C2–C3–C4 123°, C3–C4–O5 123°, C3–C4–C6 125°, O5–C4–C6 112°, C4–C6–Si7 113°

C3=C4 Z: C2 and O5 on the same side